Proton affinities (computed, isolated molecules, 298.15 K, from a machine-learned potential, ±0.5 kcal/mol)

O=Cc1ccc(F)nc1

ion formed,atom,proton affinity (kcal/mol)
O=Cc1ccc(F)[nH+]c1,N,204.8
[OH+]=Cc1ccc(F)nc1,O,191.9

O=Cc1ccc(S)nc1

ion formed,atom,proton affinity (kcal/mol)
O=Cc1ccc(S)[nH+]c1,N,213.3
[OH+]=Cc1ccc(S)nc1,O,200.7
O=Cc1ccc([SH2+])nc1,S,180.3

OCc1ccc(F)nc1

ion formed,atom,proton affinity (kcal/mol)
OCc1ccc(F)[nH+]c1,N,216.0
[OH2+]Cc1ccc(F)nc1,O,183.3

OCc1ccc(O)cn1

ion formed,atom,proton affinity (kcal/mol)
OCc1ccc(O)c[nH+]1,N,227.6
OCc1ccc([OH2+])cn1,O,172.5

OCc1ccc(O)nc1

ion formed,atom,proton affinity (kcal/mol)
OCc1ccc(O)[nH+]c1,N,222.0
Oc1ccc(C[OH2+])cn1,O,188.7
OCc1ccc([OH2+])nc1,O,178.1

Oc1ccc(Br)cn1

ion formed,atom,proton affinity (kcal/mol)
Oc1ccc(Br)c[nH+]1,N,213.3
[OH2+]c1ccc(Br)cn1,O,172.2

Oc1ccc(Br)nc1

ion formed,atom,proton affinity (kcal/mol)
Oc1ccc(Br)[nH+]c1,N,217.1
[OH2+]c1ccc(Br)nc1,O,167.7

Oc1ccc(Cl)cn1

ion formed,atom,proton affinity (kcal/mol)
Oc1ccc(Cl)c[nH+]1,N,212.8
[OH2+]c1ccc(Cl)cn1,O,172.0